**Calculated tautomeric equilibria (gas phase, 298.15 K, ±0.4 kcal/mol)**

| tautomer A | tautomer B | ΔH (A to B) (kcal/mol) | ΔG (A to B) (kcal/mol) | B at equilibrium (%) |
| --- | --- | --- | --- | --- |
| CN(C)c1c[nH]c(=N)[nH]1 | CN(C)c1c[nH]c(N)n1 | -12.2 | -12.4 | >99 |
| CN(C)c1cnc(N)[nH]1 | CN(C)c1c[nH]c(N)n1 | -3.2 | -3.2 | >99 |
| CN(C)c1cnc(S(C)(=O)=O)[nH]1 | CN(C)c1c[nH]c(S(C)(=O)=O)n1 | -2.7 | -2.7 | >99 |
| CN(C)c1cnc(S)[nH]1 | CN(C)c1c[nH]c(S)n1 | -3.0 | -3.1 | >99 |
| CN(C)c1c[nH]c(=S)[nH]1 | CN(C)c1c[nH]c(S)n1 | 4.1 | 3.3 | <1 |
| CN(C)c1cnc([N+](=O)[O-])[nH]1 | CN(C)c1c[nH]c([N+](=O)[O-])n1 | -2.3 | -2.3 | 98 |